## Bond strengths, computed (isolated molecules, 298.15 K, some bonds left out, machine-learned potential, ±2 kJ/mol)

### CCc1cccc(C(=O)NCC(C)C)c1

bond  radicals formed                      bond dissociation enthalpy (kJ/mol)
C-C   [CH3] + [CH2]c1cccc(C(=O)NCC(C)C)c1  325.6
C-C   [CH2]NC(=O)c1cccc(CC)c1 + C[CH]C     342.5
C-H   C[CH]c1cccc(C(=O)NCC(C)C)c1 + [H]    366.6
C-C   C[CH]CNC(=O)c1cccc(CC)c1 + [CH3]     374.3
C-H   CCc1cccc(C(=O)N[CH]C(C)C)c1 + [H]    391.0
C-N   CCc1cccc(C([NH])=O)c1 + [CH2]C(C)C   398.5
C-N   CCc1cccc([C]=O)c1 + CC(C)C[NH]       402.7
C-H   CCc1cccc(C(=O)NC[C](C)C)c1 + [H]     407.7
C-C   CCc1c[c]ccc1 + CC(C)CN[C]=O          423.4
C-H   [CH2]C(C)CNC(=O)c1cccc(CC)c1 + [H]   425.8
C-H   [CH2]Cc1cccc(C(=O)NCC(C)C)c1 + [H]   426.0
C-C   [CH2]C + CC(C)CNC(=O)c1c[c]ccc1      428.9
N-H   CCc1cccc(C(=O)[N]CC(C)C)c1 + [H]     444.1
C-H   CCc1[c]c(C(=O)NCC(C)C)ccc1 + [H]     462.3
C-H   CCc1cc[c]c(C(=O)NCC(C)C)c1 + [H]     463.8
C-H   CCc1c[c]cc(C(=O)NCC(C)C)c1 + [H]     471.1
C-H   CCc1[c]ccc(C(=O)NCC(C)C)c1 + [H]     471.5

### FC(F)(F)c1c[nH]c(S)n1

bond  radicals formed                bond dissociation enthalpy (kJ/mol)
S-H   FC(F)(F)c1c[nH]c([S])n1 + [H]  327.3
N-H   FC(F)(F)C1=C[N]C(S)=N1 + [H]   378.7
C-S   FC(F)(F)c1c[nH][c]n1 + [SH]    386.2
C-C   F[C](F)F + Sc1n[c]c[nH]1       484.0
C-H   FC(F)(F)c1[c][nH]c(S)n1 + [H]  510.8
C-F   [F] + F[C](F)c1c[nH]c(S)n1     531.6

### NC(=O)c1ccc2cccc([N+](=O)[O-])c2c1

bond  radicals formed                              bond dissociation enthalpy (kJ/mol)
C-N   NC(=O)c1ccc2ccc[c]c2c1 + O=[N+][O-]          295.3
C-N   [NH2] + O=[C]c1ccc2cccc([N+](=O)[O-])c2c1    415.7
C-C   N[C]=O + O=[N+]([O-])c1cccc2cc[c]cc12        423.7
C-H   NC(=O)c1[c]c2c([N+](=O)[O-])cccc2cc1 + [H]   459.0
N-H   [NH]C(=O)c1ccc2cccc([N+](=O)[O-])c2c1 + [H]  467.2
C-H   NC(=O)c1[c]cc2cccc([N+](=O)[O-])c2c1 + [H]   473.2
C-H   NC(=O)c1c[c]c2cccc([N+](=O)[O-])c2c1 + [H]   474.9
C-H   NC(=O)c1ccc2[c]ccc([N+](=O)[O-])c2c1 + [H]   475.9
C-H   NC(=O)c1ccc2c[c]cc([N+](=O)[O-])c2c1 + [H]   476.4
C-H   NC(=O)c1ccc2cc[c]c([N+](=O)[O-])c2c1 + [H]   482.5

### NCNC(=O)CC(N)=O

bond  radicals formed             bond dissociation enthalpy (kJ/mol)
C-N   [NH2] + [CH2]NC(=O)CC(N)=O  345.7
C-C   [CH2]C(=O)NCN + N[C]=O      359.6
C-C   NCN[C]=O + [CH2]C(N)=O      362.6
C-H   NCNC(=O)[CH]C(N)=O + [H]    388.9
C-H   N[CH]NC(=O)CC(N)=O + [H]    390.3
C-N   [CH2]N + [NH]C(=O)CC(N)=O   396.4
C-N   [NH]CN + NC(=O)C[C]=O       417.5
C-N   NCNC(=O)C[C]=O + [NH2]      424.2
N-H   [NH]CNC(=O)CC(N)=O + [H]    426.3
N-H   NC[N]C(=O)CC(N)=O + [H]     459.7
N-H   [NH]C(=O)CC(=O)NCN + [H]    479.9

### O=C(O)CNc1cccc(Br)c1

bond  radicals formed                 bond dissociation enthalpy (kJ/mol)
C-N   [CH2]C(=O)O + [NH]c1cccc(Br)c1  293.9
C-H   O=C(O)[CH]Nc1cccc(Br)c1 + [H]   331.4
C-Br  O=C(O)CNc1c[c]ccc1 + [Br]       344.4
C-C   O=[C]O + [CH2]Nc1cccc(Br)c1     351.3
N-H   O=C(O)C[N]c1cccc(Br)c1 + [H]    389.2
C-N   [NH]CC(=O)O + Brc1c[c]ccc1      424.0
C-O   O=[C]CNc1cccc(Br)c1 + [OH]      464.1
C-H   O=C(O)CNc1c[c]cc(Br)c1 + [H]    471.1
C-H   O=C(O)CNc1[c]ccc(Br)c1 + [H]    475.2
C-H   O=C(O)CNc1[c]c(Br)ccc1 + [H]    477.2
C-H   O=C(O)CNc1cc[c]c(Br)c1 + [H]    481.9

### C=CC=CC(=C)O

bond  radicals formed        bond dissociation enthalpy (kJ/mol)
O-H   C=CC=CC(=C)[O] + [H]   360.3
C-O   C=[C]C=CC=C + [OH]     403.1
C-H   C=[C]C=CC(=C)O + [H]   404.9
C-H   C=C[C]=CC(=C)O + [H]   430.7
C-H   C=CC=[C]C(=C)O + [H]   448.8
C-H   [CH]=CC=CC(=C)O + [H]  468.4
C-H   [CH]=C(O)C=CC=C + [H]  477.4
C-C   [CH]=C + [CH]=CC(=C)O  489.6
C-C   [CH]=CC=C + C=[C]O     490.9

### CN(C)c1cccc(CO)n1

bond  radicals formed              bond dissociation enthalpy (kJ/mol)
C-N   [CH3] + C[N]c1cccc(CO)n1     307.9
C-H   CN(C)c1cccc([CH]O)n1 + [H]   333.9
C-O   [CH2]c1cccc(N(C)C)n1 + [OH]  354.3
C-H   [CH2]N(C)c1cccc(CO)n1 + [H]  380.4
C-N   C[N]C + OCc1ccc[c]n1         406.7
C-C   CN(C)c1ccc[c]n1 + [CH2]O     406.8
O-H   CN(C)c1cccc(C[O])n1 + [H]    445.1
C-H   CN(C)c1c[c]cc(CO)n1 + [H]    468.4
C-H   CN(C)c1[c]ccc(CO)n1 + [H]    469.7
C-H   CN(C)c1cc[c]c(CO)n1 + [H]    479.8